Computed bond dissociation enthalpies of CN1CCC(O)CC1=O (isolated molecules, 298.15 K, machine-learned potential, ±2 kJ/mol)

bond: radicals formed; bond dissociation enthalpy (kJ/mol)
- C-H: CN1[CH]CC(O)CC1=O + [H] (hydrogen atom); 382.7
- C-N: [CH3] (methyl radical) + O=C1CC(O)CC[N]1; 384.6
- C-H: [CH2]N1CCC(O)CC1=O + [H] (hydrogen atom); 392.2
- C-H: CN1CC[C](O)CC1=O + [H] (hydrogen atom); 397.0
- C-H: CN1CCC(O)[CH]C1=O + [H] (hydrogen atom); 400.3
- C-O: CN1CC[CH]CC1=O + [OH] (hydroxyl radical); 401.3
- C-H: CN1C[CH]C(O)CC1=O + [H] (hydrogen atom); 425.3
- O-H: CN1CCC([O])CC1=O + [H] (hydrogen atom); 447.1